Distorted molecules, calculated positions (Å), relaxed positions (Å), forces (eV/Å, ±0.009) and work on the way back, half of force times distance (eV). Atoms in the order of the SMILES, hydrogens last

## C=CO[C@@H](/C=C\[C@@H]1CO1)CN

atom x y z x0 y0 z0 Fx Fy Fz work
C1 2.153 -0.394 -1.639 2.164 -0.408 -1.661 2.119 -0.188 -3.219 0.048
C2 1.559 -1.295 -0.917 1.506 -1.292 -0.912 -1.731 -1.924 0.823 0.045
O3 0.964 -1.045 0.293 0.917 -1.095 0.294 -0.828 -3.808 -0.966 0.114
C4 1.088 0.122 0.906 1.091 0.181 0.905 0.285 5.006 0.777 0.148
C5 0.241 1.315 0.313 0.278 1.284 0.290 -0.683 -4.481 -0.797 0.066
C6 -0.892 1.170 -0.404 -0.869 1.208 -0.389 -0.113 2.095 0.719 0.044
C7 -1.721 0.002 -0.776 -1.622 -0.001 -0.766 6.253 -1.122 4.297 0.333
C8 -2.368 0.028 -1.973 -2.363 -0.027 -2.032 -1.036 -1.372 -5.810 0.207
O9 -3.049 0.165 -0.796 -3.051 0.183 -0.803 -3.804 0.885 1.345 0.007
C10 0.736 0.050 2.414 0.737 -0.011 2.384 -1.114 -4.574 -2.693 0.179
N11 -0.648 -0.404 2.659 -0.620 -0.441 2.658 0.081 -3.058 -1.433 0.058
H12 2.334 0.610 -1.341 2.284 0.628 -1.392 -0.043 0.520 0.123 0.003
H13 2.611 -0.750 -2.633 2.587 -0.746 -2.593 -0.825 0.750 1.733 0.046
H14 1.360 -2.357 -1.277 1.379 -2.319 -1.223 0.365 1.652 0.793 0.056
H15 2.139 0.455 0.823 2.152 0.449 0.839 -0.072 0.062 0.210 0.001
H16 0.700 2.215 0.465 0.680 2.274 0.478 0.699 2.424 0.325 0.067
H17 -1.376 2.121 -0.696 -1.330 2.132 -0.722 0.243 -0.452 -0.055 0.004
H18 -1.312 -0.934 -0.328 -1.313 -0.944 -0.342 -0.659 0.517 -0.622 0.002
H19 -2.308 0.850 -2.685 -2.315 0.838 -2.683 -0.073 0.248 0.515 -0.001
H20 -2.496 -0.925 -2.497 -2.553 -0.977 -2.513 -0.195 0.218 0.179 -0.002
H21 1.430 -0.711 2.796 1.424 -0.750 2.796 -0.348 0.154 0.359 -0.002
H22 0.915 0.924 2.862 0.921 0.931 2.902 0.618 3.428 1.643 0.047
H23 -1.377 0.220 2.319 -1.285 0.226 2.289 0.530 0.099 -0.111 0.026
H24 -0.782 -1.355 2.066 -0.800 -1.324 2.199 0.329 2.919 1.868 0.167

Sum of the work: 1.663 eV. Energy above the relaxed shape: 1.622 eV

## C/N=C(\CCl)CN(C)C

atom x y z x0 y0 z0 Fx Fy Fz work
C1 -0.709 -3.206 0.521 -0.742 -3.049 0.484 -1.639 4.779 0.135 0.400
N2 -0.501 -1.721 0.956 -0.440 -1.696 0.930 0.365 0.518 -0.878 0.029
C3 -0.706 -0.707 0.119 -0.636 -0.724 0.133 2.736 -3.883 2.941 0.149
C4 -0.954 -0.832 -1.246 -1.118 -0.837 -1.290 -3.295 0.363 -4.271 0.363
Cl5 -2.927 -0.550 -1.360 -2.903 -0.658 -1.332 1.212 -0.156 0.031 0.023
C6 -0.347 0.614 0.564 -0.395 0.679 0.620 -1.412 2.933 2.305 0.194
N7 0.744 1.363 -0.123 0.597 1.366 -0.196 -6.913 -1.557 -1.173 0.549
C8 1.985 0.748 -0.008 1.922 0.817 0.039 -0.851 4.547 3.908 0.276
C9 0.554 2.712 0.205 0.591 2.789 0.093 1.357 4.659 -4.285 0.444
H10 -1.559 -3.008 -0.113 -1.639 -3.111 -0.134 -0.789 -1.472 -0.024 0.108
H11 -0.842 -3.724 1.431 -0.881 -3.676 1.360 -0.363 -0.752 0.479 -0.028
H12 0.078 -3.522 -0.067 0.102 -3.453 -0.080 1.809 -0.729 -0.933 0.003
H13 -0.648 0.018 -1.900 -0.705 -0.028 -1.884 0.156 -0.902 0.740 0.022
H14 -0.938 -1.802 -1.743 -0.885 -1.795 -1.740 0.496 0.246 0.285 0.014
H15 -0.078 0.555 1.641 -0.112 0.632 1.680 -0.261 -0.129 -0.272 -0.006
H16 -1.379 1.201 0.545 -1.335 1.230 0.538 2.229 -0.588 -0.233 0.041
H17 2.169 0.944 1.044 2.244 0.954 1.082 1.448 -0.596 0.754 0.066
H18 2.549 1.404 -0.544 2.639 1.309 -0.614 2.747 0.619 -1.894 0.161
H19 1.903 -0.220 -0.139 1.931 -0.250 -0.176 0.237 -4.597 -1.389 0.098
H20 1.302 3.231 -0.653 1.313 3.294 -0.546 -1.480 -0.566 2.425 0.104
H21 0.926 3.084 1.188 0.850 3.001 1.142 -0.591 -0.380 -0.247 0.044
H22 -0.514 3.303 -0.192 -0.397 3.202 -0.108 2.802 -2.359 1.593 0.350

Sum of the work: 3.403 eV. Energy above the relaxed shape: 3.609 eV

## Cc1ccc(N(O)C(=O)O)cc1

atom x y z x0 y0 z0 Fx Fy Fz work
C1 -2.394 2.489 0.857 -2.401 2.458 0.868 0.390 -0.567 0.312 0.009
C2 -1.341 1.436 0.592 -1.346 1.430 0.571 0.497 0.740 -0.356 0.000
C3 -1.680 0.161 0.211 -1.693 0.127 0.218 -0.448 -2.184 -0.304 0.039
C4 -0.721 -0.888 -0.019 -0.729 -0.843 -0.018 -0.897 3.096 0.682 0.074
C5 0.593 -0.538 0.093 0.618 -0.504 0.073 1.495 1.095 -0.121 0.039
N6 1.641 -1.440 -0.171 1.619 -1.476 -0.165 -1.073 -1.556 -1.819 0.034
O7 2.810 -1.210 0.469 2.833 -1.209 0.478 2.083 -0.236 0.331 0.025
C8 1.794 -2.289 -1.244 1.763 -2.300 -1.229 -2.451 0.957 0.982 0.040
O9 2.824 -2.866 -1.459 2.821 -2.850 -1.481 0.880 -0.376 -0.448 0.001
O10 0.625 -2.452 -1.958 0.640 -2.466 -1.943 0.798 1.380 2.049 0.012
C11 0.991 0.784 0.412 0.991 0.788 0.434 0.141 0.535 0.624 0.008
C12 0.029 1.758 0.668 0.007 1.738 0.680 -0.217 -0.794 0.120 0.011
H13 -2.720 2.376 1.891 -2.714 2.403 1.911 -0.016 0.280 0.089 0.005
H14 -1.995 3.502 0.705 -2.031 3.465 0.686 -0.326 -0.365 -0.041 0.013
H15 -3.262 2.272 0.245 -3.285 2.301 0.251 -0.103 0.359 -0.215 0.006
H16 -2.745 -0.138 0.112 -2.739 -0.142 0.135 0.760 0.413 0.086 0.002
H17 -1.011 -1.838 -0.312 -1.019 -1.849 -0.274 -0.563 -1.533 -0.368 0.004
H18 3.439 -1.794 -0.046 3.443 -1.782 -0.021 -0.639 0.658 0.646 0.011
H19 0.887 -3.018 -2.641 0.882 -3.069 -2.655 0.392 -1.437 -1.796 0.048
H20 2.057 1.053 0.553 2.036 1.036 0.524 -0.854 -0.475 -0.328 0.018
H21 0.312 2.753 0.983 0.306 2.741 0.956 0.151 0.007 -0.125 0.001

Sum of the work: 0.399 eV. Energy above the relaxed shape: 0.400 eV

## OC[C@@H]1CCC=C[C@H]1[C@@H]1CO1

atom x y z x0 y0 z0 Fx Fy Fz work
O1 0.741 -2.346 1.032 0.730 -2.352 1.011 -0.766 -0.649 1.409 -0.009
C2 1.268 -1.105 1.372 1.254 -1.074 1.328 0.511 1.195 -8.287 0.197
C3 0.356 0.081 0.781 0.357 0.076 0.875 2.384 1.649 7.037 0.328
C4 -0.858 0.268 1.664 -0.892 0.234 1.737 -0.189 -0.874 2.833 0.121
C5 -1.589 1.524 1.376 -1.625 1.528 1.395 -3.254 0.994 -0.082 0.060
C6 -1.734 1.719 -0.133 -1.710 1.752 -0.086 0.327 0.206 2.516 0.066
C7 -1.010 1.019 -0.965 -1.022 1.035 -0.976 -0.469 0.425 -2.069 0.018
C8 -0.092 -0.025 -0.527 -0.076 -0.069 -0.585 1.298 -2.209 -4.820 0.199
C9 1.133 -0.094 -1.448 1.100 -0.131 -1.520 -2.605 -3.278 -2.650 0.199
C10 1.041 -0.979 -2.751 1.044 -0.916 -2.750 2.682 3.979 1.410 0.130
O11 1.773 -1.364 -1.617 1.756 -1.407 -1.608 0.139 -0.516 0.746 0.013
H12 0.934 -2.480 0.131 0.956 -2.512 0.089 0.342 -0.362 -1.630 0.044
H13 1.348 -1.097 2.333 1.358 -1.041 2.413 0.451 0.616 5.893 0.255
H14 2.300 -1.009 0.852 2.251 -0.962 0.895 -1.336 0.021 1.131 0.058
H15 0.954 1.070 1.015 0.948 0.997 0.962 -0.663 -1.616 -0.947 0.086
H16 -0.600 0.283 2.776 -0.620 0.226 2.794 0.021 -0.136 -1.328 -0.008
H17 -1.541 -0.578 1.573 -1.544 -0.625 1.568 0.057 -0.143 -0.237 0.004
H18 -2.689 1.543 1.884 -2.630 1.520 1.820 2.390 -0.264 -1.168 0.111
H19 -1.119 2.394 1.828 -1.111 2.380 1.854 0.272 0.159 -0.083 -0.001
H20 -2.351 2.493 -0.462 -2.371 2.536 -0.437 -0.990 0.993 -0.559 0.024
H21 -1.146 1.210 -2.046 -1.149 1.229 -2.036 0.287 -0.323 0.629 0.000
H22 -0.587 -1.007 -0.664 -0.597 -1.029 -0.686 0.092 0.222 0.073 -0.004
H23 1.762 0.709 -1.513 1.791 0.705 -1.484 1.622 1.955 0.072 0.021
H24 0.148 -1.408 -2.970 0.133 -1.455 -2.983 -2.375 -1.589 -0.319 0.057
H25 1.640 -0.614 -3.599 1.672 -0.651 -3.590 -0.229 -0.456 0.426 0.007

Sum of the work: 1.976 eV. Energy above the relaxed shape: 1.934 eV